Enthalpies of isomers, calculated (gas phase, 298.15 K)

C7H12O5 (±0.5 kcal/mol)

isomer: relative enthalpy (kcal/mol)
CO[C@](O)(CC(C)=O)CC(=O)O: 12.6
COCC(OC(C)=O)OC(C)=O: 20.2
COC(=O)[C@H](O)[C@@H](O)CC(C)=O: 19.9
COCCOC(=O)CC(=O)OC: 29.7
CCCOC(=O)[C@H](O)OC(C)=O: 9.5
CC(=O)CCC(O)(O)OC(C)=O: 0.0
COC(=O)CC(=O)OCCCO: 16.3
COC(=O)[C@H](CCCO)C(=O)O: 9.9
CC(C)COC(=O)[C@H](O)C(=O)O: 6.1
O=C(CCCO)C[C@H](O)C(=O)O: 14.1
CC(=O)CCOCOCC(=O)O: 30.6
COC(=O)CC(O)CC(=O)OC: 12.9

C11H15N (±0.2 kcal/mol)

CC(C)/C=C/C=C\C=C\CC#N: 1.2
CC(C)/C=C/C=C/C=C/CC#N: 0.0
CC(C)/C=C/C=C\C=C/CC#N: 3.5
CC(C)/C=C/C=C/C=C\CC#N: 2.0

C10H17NO (±0.2 kcal/mol)

C1C[C@H]2C[C@H]3CNC[C@@H]3C[C@H]2O1: 0.5
C1C[C@H]2C[C@H]3CNC[C@H]3C[C@H]2O1: 0.0
C1C[C@H]2C[C@H]3CNC[C@H]3C[C@@H]2O1: 2.2
C1C[C@H]2C[C@H]3CNC[C@@H]3C[C@@H]2O1: 2.4